Tautomers, calculated (isolated molecules, 298.15 K, ±0.4 to 0.9 kcal/mol):

tautomer A: tautomer B, ΔH (A to B) (kcal/mol), ΔG (A to B) (kcal/mol)
C=Cc1cnc(=S)[nH]c1: C=Cc1cnc(S)nc1, -6.8, -7.0
CC=C1C=NC(=S)N=C1: C=Cc1cnc(S)nc1, -21.5, -21.4
CC(=O)C1=C(O)OC(S(C)(=O)=O)C1: CC(=O)C1CC(S(C)(=O)=O)OC1=O, -10.4, -10.6
C=C(O)C1=C(O)OC(S(C)(=O)=O)C1: CC(=O)C1CC(S(C)(=O)=O)OC1=O, -29.5, -30.1
C=C(O)C1CC(S(C)(=O)=O)OC1=O: CC(=O)C1CC(S(C)(=O)=O)OC1=O, -11.8, -12.8
CC(O)=C1CC(S(C)(=O)=O)OC1=O: CC(=O)C1CC(S(C)(=O)=O)OC1=O, -2.8, -3.4
C#CC(CS)=C(O)NCC(=N)O: C#CC(CS)C(=O)NCC(N)=O, -33.6, -33.2
C#CC(CS)C(=O)NCC(=N)O: C#CC(CS)C(=O)NCC(N)=O, -14.9, -14.6
C#CC(CS)=C(O)NC=C(N)O: C#CC(CS)C(=O)NCC(N)=O, -41.8, -41.1
C#CC(CS)C(O)=NCC(=N)O: C#CC(CS)C(=O)NCC(N)=O, -27.0, -26.9
N#Cc1ccc2c(c1)OC(=O)C2: N#Cc1ccc2cc(O)oc2c1, 11.8, 11.8
COC(O)=CC(C)C=CO: COC(=O)CC(C)CC=O, -31.8, -32.3
COC(O)=CC(C)CC=O: COC(=O)CC(C)CC=O, -22.6, -23.6
COC(=O)CC(C)C=CO: COC(=O)CC(C)CC=O, -7.0, -7.3
C#CC=C(O)OCC(N)=O: C#CCC(=O)OCC(N)=O, -17.4, -17.9
C#CCC(=O)OC=C(N)O: C#CCC(=O)OCC(N)=O, -24.6, -24.4
C#CC=C(O)OC=C(N)O: C#CCC(=O)OCC(N)=O, -42.7, -42.9
C#CC=C(O)OCC(=N)O: C#CCC(=O)OCC(N)=O, -29.2, -29.8
OC(CBr)=NCC(F)(F)F: O=C(CBr)NCC(F)(F)F, -13.7, -13.9
OC(=CBr)NCC(F)(F)F: O=C(CBr)NCC(F)(F)F, -23.6, -24.0
CSc1nc(=S)cc[nH]1: CSc1nccc(S)n1, -9.5, -9.2
CSc1nccc(=S)[nH]1: CSc1nccc(S)n1, -0.7, -0.8
COC1C(=C(O)N=c2s[nH]nc2O)CCC1S(N)(=O)=O: COC1C(C(=O)Nc2snnc2O)CCC1S(N)(=O)=O, -27.1, -27.0
COC1C(C(O)=NC2SNNC2=O)=CCC1S(N)(=O)=O: COC1C(C(=O)Nc2snnc2O)CCC1S(N)(=O)=O, -28.5, -28.0
COC1C(C(O)=Nc2snnc2O)CCC1S(N)(=O)=O: COC1C(C(=O)Nc2snnc2O)CCC1S(N)(=O)=O, -11.4, -11.7
COC1C(C(=O)N=c2s[nH][nH]c2=O)CCC1S(N)(=O)=O: COC1C(C(=O)Nc2snnc2O)CCC1S(N)(=O)=O, -17.6, -17.5
NCCC(O)=CC(F)(F)F: NCCC(=O)CC(F)(F)F, -6.7, -7.4
NCC=C(O)CC(F)(F)F: NCCC(=O)CC(F)(F)F, -10.9, -10.6
CC(O)=NCc1ccc([N+](=O)[O-])cc1: CC(=O)NCc1ccc([N+](=O)[O-])cc1, -13.3, -13.6
C=C(O)NCc1ccc([N+](=O)[O-])cc1: CC(=O)NCc1ccc([N+](=O)[O-])cc1, -24.2, -25.1
C=C(O)NC(O)C(C)O: CC(=O)NC(O)C(C)O, -25.1, -25.8
CC(O)=NC(O)C(C)O: CC(=O)NC(O)C(C)O, -11.7, -12.5